Computed bonds broken and formed (isolated molecules, 298.15 K, bond dissociation enthalpies in kcal/mol, ±0.5 kcal/mol)

O=C(O)CC(=O)OO + O → O=C(O)CC(=O)O + OO
Broken: C-O in O=C(O)CC(=O)OO 81.7, O-H in O 118.6
Formed: C-O in O=C(O)CC(=O)O 109.6, O-H in OO 86.9
ΔH = 200.3 - 196.5 = 3.8 kcal/mol